# Bond dissociation enthalpy by substituent, computed (gas phase, 298.15 K, ±0.5 kcal/mol)

substituent: molecule, product, bond dissociation enthalpy (kcal/mol)
2-furyl: C#CCC(O)c1ccco1, C#CCC([O])c1ccco1 + [H], 108.5
chloro: C#CCC(O)Cl, C#CCC([O])Cl + [H], 107.7
vinyl: C#CCC(O)C=C, C#CCC([O])C=C + [H], 107.8
methyl: C#CCC(C)O, C#CCC(C)[O] + [H], 107.4
hydroxy: C#CCC(O)O, C#CCC([O])O + [H], 107.4
mercapto: C#CCC(O)S, C#CCC([O])S + [H], 104.4
trimethylsilyl: C#CCC(O)[Si](C)(C)C, C#CCC([O])[Si](C)(C)C + [H], 95.9
silyl: C#CCC(O)[SiH3], C#CCC([O])[SiH3] + [H], 98.0
propargyl: C#CCC(O)CC#C, C#CCC([O])CC#C + [H], 108.7
aminomethyl: C#CCC(O)CN, C#CCC([O])CN + [H], 107.3
4-chlorophenyl: C#CCC(O)c1ccc(Cl)cc1, C#CCC([O])c1ccc(Cl)cc1 + [H], 108.4
acetamido: C#CCC(O)NC(C)=O, C#CCC([O])NC(C)=O + [H], 109.1